## Conformers, computed (gas phase, atoms numbered as in the SMILES, hydrogens last, from a machine-learned potential, ±0.004 eV)

### C#C[C@@H]1CN[C@@](NN)(C(=O)NCC(=O)O)O[C@H](F)C1

conformer  shape                                                                                                                                                               ΔE (eV)
1          N5-C6-N7-N8 -166°; C6-N7-N8-H26 -166°; N5-C6-C9-O10 14°; C6-C9-N11-C12 175°; C9-N11-C12-C13 77°; hydrogen bond N5-H···O10 2.08 Å; hydrogen bond O15-H···O10 1.76 Å  0.000
2          N5-C6-N7-N8 56°; C6-N7-N8-H26 84°; N5-C6-C9-O10 -39°; C6-C9-N11-C12 156°; C9-N11-C12-C13 -68°                                                                       0.038
3          N5-C6-N7-N8 -150°; C6-N7-N8-H26 32°; N5-C6-C9-O10 60°; C6-C9-N11-C12 176°; C9-N11-C12-C13 -156°                                                                     0.168
4          N5-C6-N7-N8 -47°; C6-N7-N8-H26 27°; N5-C6-C9-O10 -54°; C6-C9-N11-C12 -169°; C9-N11-C12-C13 85°                                                                      0.169
5          N5-C6-N7-N8 -178°; C6-N7-N8-H26 -77°; N5-C6-C9-O10 98°; C6-C9-N11-C12 -172°; C9-N11-C12-C13 83°; hydrogen bond N8-H···O14 2.28 Å                                    0.195

### CC(C)(C)c1cc(O)ccc1C(=O)S(=O)(=O)[C@@H]1CCCCCS1

conformer  shape                                                                                                     ΔE (eV)
1          C1-C2-C5-C6 -13°; C6-C7-O8-H34 0°; C10-C11-C12-O13 -124°; C11-C12-S14-O15 104°; C12-S14-C17-C18 -173°     0.000
2          C1-C2-C5-C6 -132°; C6-C7-O8-H34 179°; C10-C11-C12-O13 -124°; C11-C12-S14-O15 -21°; C12-S14-C17-C18 -166°  0.069
3          C1-C2-C5-C6 130°; C6-C7-O8-H34 -179°; C10-C11-C12-O13 140°; C11-C12-S14-O15 -40°; C12-S14-C17-C18 -164°   0.072
4          C1-C2-C5-C6 -171°; C6-C7-O8-H34 -179°; C10-C11-C12-O13 84°; C11-C12-S14-O15 69°; C12-S14-C17-C18 -169°    0.073
5          C1-C2-C5-C6 132°; C6-C7-O8-H34 -179°; C10-C11-C12-O13 125°; C11-C12-S14-O15 -105°; C12-S14-C17-C18 75°    0.136

### CSc1cc[nH]c1/N=C/c1cnccc1S(C)(=O)=O

conformer  shape                                                                          ΔE (eV)
1          C1-S2-C3-C4 101°; N6-C7-N8-C9 -170°; N8-C9-C10-C11 -11°; C14-C15-S16-C17 112°  0.000
2          C1-S2-C3-C4 -37°; N6-C7-N8-C9 -160°; N8-C9-C10-C11 -10°; C14-C15-S16-C17 109°  0.074
3          C1-S2-C3-C4 -63°; N6-C7-N8-C9 -152°; N8-C9-C10-C11 -1°; C14-C15-S16-C17 109°   0.074